Isomers, calculated (isolated molecules, 298.15 K)

**C11H14F3NOSi (±3 kJ/mol)**

isomer: ΔH relative to the lowest isomer listed (kJ/mol)
C[Si](C)(C)c1cccc(C(N)=O)c1C(F)(F)F: 0
CN(C[SiH3])C(=O)Cc1ccc(C(F)(F)F)cc1: 156

**C6H8FN (±0.8 kJ/mol)**

C#CC/C(CF)=N\C: 0
C#CC/C(CF)=N/C: 5